Calculated reaction enthalpies from bond strengths (isolated molecules, 298.15 K, bond dissociation enthalpies in kJ/mol, ±2 kJ/mol)

C=CC1CC(N)CO1 + F (hydrogen fluoride) -> C=CC1CC(F)CO1 + N (ammonia); broken C-N in C=CC1CC(N)CO1 355, F-H in F (hydrogen fluoride) 570; formed C-F in C=CC1CC(F)CO1 473, N-H in N (ammonia) 449; ΔH 925 - 922 = 3 kJ/mol